**Enthalpies of homolysis of COC(C=NO)[Si](C)(CN)c1ncsc1O, computed (gas phase, 298.15 K, ±0.03 eV)**

bond: radicals formed, enthalpy of homolysis (eV)
C-O: [CH3] + C[Si](CN)(c1ncsc1O)C([O])C=NO, 3.194
C-O: C[O] + C[Si]([CH]C=NO)(CN)c1ncsc1O, 2.880
C-C: CO[CH][Si](C)(CN)c1ncsc1O + [CH]=NO, 3.816
N-O: COC(C=[N])[Si](C)(CN)c1ncsc1O + [OH], 2.707
C-Si: CO[CH]C=NO + C[Si](CN)c1ncsc1O, 3.022
C-Si: COC(C=NO)[Si](CN)c1ncsc1O + [CH3], 4.025
C-Si: COC(C=NO)[Si](C)c1ncsc1O + [CH2]N, 3.602
C-N: [CH2][Si](C)(c1ncsc1O)C(C=NO)OC + [NH2], 3.714
C-Si: COC(C=NO)[Si](C)CN + Oc1[c]ncs1, 5.196
C-O: COC(C=NO)[Si](C)(CN)c1[c]scn1 + [OH], 5.286
C-H: [CH2]OC(C=NO)[Si](C)(CN)c1ncsc1O + [H], 4.240
C-H: CO[C](C=NO)[Si](C)(CN)c1ncsc1O + [H], 3.425
C-H: COC([C]=NO)[Si](C)(CN)c1ncsc1O + [H], 4.475
O-H: COC(C=N[O])[Si](C)(CN)c1ncsc1O + [H], 3.711
C-H: [CH2][Si](CN)(c1ncsc1O)C(C=NO)OC + [H], 4.452
C-H: COC(C=NO)[Si](C)([CH]N)c1ncsc1O + [H], 3.829
N-H: COC(C=NO)[Si](C)(C[NH])c1ncsc1O + [H], 4.212
C-H: COC(C=NO)[Si](C)(CN)c1n[c]sc1O + [H], 4.799
O-H: COC(C=NO)[Si](C)(CN)c1ncsc1[O] + [H], 3.595